**Computed electron affinities of radicals (isolated molecules, 298.15 K, ±1.8 kJ/mol)**

radical: anion; electron affinity (kJ/mol)
[NH][SiH2]OCCN: [NH-][SiH2]OCCN; 237